# Electron affinities of radicals (computed, gas phase, 298.15 K, ±0.02 eV)

radical: anion, electron affinity (eV)
CN(C)COC(=O)N[CH]C#N: CN(C)COC(=O)N[CH-]C#N, 1.667
CS(=O)(=O)N1CC([NH])CC1=O: CS(=O)(=O)N1CC([NH-])CC1=O, 1.937
[CH2]C(=O)Nc1ncnc(Cl)n1: [CH2-]C(=O)Nc1ncnc(Cl)n1, 2.467
CC(C(=O)CC=N[O])c1nncs1: CC(C(=O)CC=N[O-])c1nncs1, 2.511
CS(=O)(=O)N1CC(N)[CH]C1=O: CS(=O)(=O)N1CC(N)[CH-]C1=O, 2.522
[CH2]S(=O)(=O)N1CC(N)CC1=O: [CH2-]S(=O)(=O)N1CC(N)CC1=O, 2.620
CC(C(=O)[CH]C=NO)c1nncs1: CC(C(=O)[CH-]C=NO)c1nncs1, 2.818
C[C](C(=O)CC=NO)c1nncs1: C[C-](C(=O)CC=NO)c1nncs1, 2.827
[O]B(O)CC(=S)OCC1CCC1: [O-]B(O)CC(=S)OCC1CCC1, 3.335
CN(C)COC(=O)[N]CC#N: CN(C)COC(=O)[N-]CC#N, 3.401